# Computed tautomeric equilibria (isolated molecules, 298.15 K, from a machine-learned potential, ±0.6 kcal/mol)

{"tautomer_a": "CC(=O)OCOC(=O)NCC1CC1", "tautomer_b": "C=C(O)OCOC(=O)NCC1CC1", "delta_h_a_to_b_kcal_per_mol": 24.8, "delta_g_a_to_b_kcal_per_mol": 26.4, "b_at_equilibrium": "<1"}
{"tautomer_a": "CC(=O)OCOC(=O)NCC1CC1", "tautomer_b": "C=C(O)OCOC(O)=NCC1CC1", "delta_h_a_to_b_kcal_per_mol": 41.9, "delta_g_a_to_b_kcal_per_mol": 43.5, "b_at_equilibrium": "<1"}
{"tautomer_a": "CC(=O)OCOC(=O)NCC1CC1", "tautomer_b": "CC(=O)OCOC(O)=NCC1CC1", "delta_h_a_to_b_kcal_per_mol": 20.0, "delta_g_a_to_b_kcal_per_mol": 20.3, "b_at_equilibrium": "<1"}
{"tautomer_a": "CC(=O)Oc1cccc(NCS(C)(=O)=O)c1", "tautomer_b": "C=C(O)Oc1cccc(NCS(C)(=O)=O)c1", "delta_h_a_to_b_kcal_per_mol": 23.8, "delta_g_a_to_b_kcal_per_mol": 24.8, "b_at_equilibrium": "<1"}
{"tautomer_a": "O=CC(Cc1ccc(C(F)(F)F)cc1)C1CO1", "tautomer_b": "OC=C(Cc1ccc(C(F)(F)F)cc1)C1CO1", "delta_h_a_to_b_kcal_per_mol": 3.2, "delta_g_a_to_b_kcal_per_mol": 3.9, "b_at_equilibrium": "<1"}
{"tautomer_a": "CC(=O)c1ncsn1", "tautomer_b": "C=C(O)c1ncsn1", "delta_h_a_to_b_kcal_per_mol": 5.6, "delta_g_a_to_b_kcal_per_mol": 6.5, "b_at_equilibrium": "<1"}